Geometry and vibrations, calculated (gas phase, Å, at the energy minimum)

CCO[C@H]1CNC[C@]2(CC)CCCC[C@@H]12, C13H25NO

40
CCO[C@H]1CNC[C@]2(CC)CCCC[C@@H]12 C13H25NO
C -0.1827 0.8256 1.3645
H 1.7232 1.1527 -2.6840
H 2.1330 1.5300 0.9018
H -0.2129 1.6442 0.6449
H 0.0764 -3.5260 0.5826
C -0.9034 -1.7745 -0.1828
H -1.5891 -3.3612 1.1137
C 0.3464 -0.9308 -0.4131
H -1.3553 0.5392 -3.5939
H -1.7501 -1.1354 0.0678
H -3.4690 1.1261 -2.3764
C 0.2095 -0.0022 -1.6162
H -1.1679 -2.2779 -1.1165
O -1.0369 0.6733 -1.5668
H -2.7516 2.6632 -1.8860
C -2.7490 1.8933 -2.6553
H -1.1864 0.4018 1.3598
C 1.0775 -1.3087 1.9195
C 0.1090 1.3815 2.7548
H 1.1352 1.7406 2.8430
C -1.3728 1.2891 -2.7932
H -0.5523 2.2188 2.9745
H 1.0278 1.9526 -1.2658
H -0.0447 0.6303 3.5289
H 0.2206 -0.6264 -2.5200
H -3.0635 2.3415 -3.5966
C -0.1697 -2.1402 2.2002
N 2.4883 0.4443 -0.8845
C 0.8385 -0.2174 0.8648
H 0.0518 -2.8980 2.9538
C -0.6719 -2.8023 0.9207
C 1.3864 0.9892 -1.6610
C 2.1847 0.4914 0.5450
H -0.9554 -1.5042 2.6164
H -0.6396 2.0622 -3.0500
H 1.4622 -0.8640 2.8393
H 1.1525 -1.6185 -0.6862
H 1.8637 -1.9710 1.5424
H 3.3345 0.9646 -1.0672
H 3.0032 0.0033 1.0770

Frequencies (harmonic, cm-1): 48, 75, 84, 98, 127, 156, 182, 207, 240, 252, 255, 301, 317, 325, 336, 370, 389, 427, 440, 474, 495, 526, 543, 590, 679, 711, 776, 815, 824, 835, 839, 865, 904, 925, 928, 936, 977, 1006, 1013, 1019, 1036, 1058, 1062, 1070, 1085, 1111, 1126, 1145, 1158, 1164, 1172, 1189, 1190, 1206, 1211, 1234, 1250, 1282, 1296, 1307, 1309, 1318, 1331, 1338, 1357, 1367, 1374, 1377, 1385, 1390, 1398, 1400, 1406, 1414, 1424, 1445, 1479, 1484, 1489, 1492, 1499, 1500, 1503, 1508, 1509, 1510, 1516, 1523, 1533, 2939, 2955, 2970, 2980, 3012, 3014, 3014, 3028, 3029, 3034, 3035, 3048, 3060, 3061, 3068, 3069, 3075, 3084, 3089, 3097, 3110, 3116, 3128, 3132, 3544
Zero-point energy: 974.6 kJ/mol
Entropy at 298.15 K (vibrations below 60 cm^-1 counted as 60): 506.9 J/(mol K)
Rotational constants (GHz): 0.788, 0.456, 0.407

CC(=O)/C=C/OCCCl, C6H9ClO2

18
CC(=O)/C=C/OCCCl C6H9ClO2
C -0.6536 -0.2242 -2.3221
C -0.2482 -0.1013 -0.9056
C 0.4699 0.8206 3.2095
H 1.3418 0.3250 1.3044
C -0.7834 0.8807 -0.1648
H -0.0058 -0.7260 1.7900
H -0.1671 -2.2859 -2.6263
Cl 1.5795 -0.2213 4.1296
O -1.4759 0.5111 -2.8353
C 0.0217 -1.3228 -3.1018
H 0.4709 -0.8040 -0.5118
H 1.1009 -1.1667 -3.0985
H -0.4956 0.7981 3.7040
C 0.3681 0.2995 1.7971
H 0.8680 1.8297 3.2278
H -0.3476 -1.3339 -4.1219
O -0.5453 1.1563 1.1252
H -1.4981 1.5652 -0.5994

Frequencies (harmonic, cm-1): 44, 74, 78, 118, 120, 172, 181, 268, 343, 346, 413, 567, 584, 636, 799, 805, 832, 954, 963, 1001, 1006, 1046, 1068, 1109, 1184, 1219, 1272, 1288, 1312, 1341, 1353, 1400, 1420, 1474, 1485, 1504, 1524, 1656, 1754, 3038, 3042, 3091, 3106, 3110, 3167, 3172, 3209, 3215
Zero-point energy: 376.0 kJ/mol
Entropy at 298.15 K (vibrations below 60 cm^-1 counted as 60): 429.7 J/(mol K)
Rotational constants (GHz): 3.987, 0.420, 0.382

CC(=O)/C=C\OCCCl, C6H9ClO2

18
CC(=O)/C=C\OCCCl C6H9ClO2
O 2.2695 1.8516 -2.2701
H -0.6922 -2.5130 0.6953
C 1.3480 1.3332 -0.2019
H -2.3624 -0.6941 0.9510
Cl -1.6041 -2.7263 2.8537
H 0.5860 0.8898 1.7120
H -0.7122 1.0442 -2.1644
C 0.4580 0.7881 0.6387
H 0.3311 -1.7627 1.9358
C 0.2513 0.6082 -2.4241
C 1.3572 1.3042 -1.6770
H 0.4372 0.7046 -3.4890
O -0.6497 0.1176 0.2530
H 0.2055 -0.4424 -2.1407
C -0.6887 -1.8858 1.5812
H -1.3635 0.0653 2.2010
H 2.1728 1.8681 0.2454
C -1.3438 -0.5505 1.3000

Frequencies (harmonic, cm-1): 30, 46, 73, 101, 152, 188, 245, 317, 323, 341, 454, 517, 608, 742, 787, 792, 802, 808, 960, 964, 1049, 1050, 1071, 1083, 1138, 1230, 1277, 1283, 1297, 1339, 1398, 1408, 1446, 1468, 1482, 1500, 1517, 1688, 1728, 3053, 3056, 3094, 3126, 3137, 3142, 3164, 3166, 3210
Zero-point energy: 375.9 kJ/mol
Entropy at 298.15 K (vibrations below 60 cm^-1 counted as 60): 426.3 J/(mol K)
Rotational constants (GHz): 4.615, 0.439, 0.426